Deprotonation enthalpies of CC1CCOCN1 (calculated, isolated molecules, 298.15 K, ±0.4 kcal/mol):

ion formed: atom | deprotonation enthalpy (kcal/mol)
- CC1CCOC[N-]1: N | 382.6